# Calculated conformers (isolated molecules, atoms numbered as in the SMILES, hydrogens last, machine-learned potential, ±0.4 kJ/mol)

## O=Cc1cc(C(=O)O)c(S)nn1

conformer,shape,ΔE (kJ/mol)
1,O1-C2-C3-C4 0°; C4-C5-C6-O7 -180°; C5-C6-O8-H15 180°; C5-C9-S10-H16 180°,0.0
2,O1-C2-C3-C4 1°; C4-C5-C6-O7 -180°; C5-C6-O8-H15 -180°; C5-C9-S10-H16 0°,4.8
3,O1-C2-C3-C4 0°; C4-C5-C6-O7 0°; C5-C6-O8-H15 180°; C5-C9-S10-H16 180°,7.1
4,O1-C2-C3-C4 0°; C4-C5-C6-O7 17°; C5-C6-O8-H15 179°; C5-C9-S10-H16 -3°,18.2
5,O1-C2-C3-C4 180°; C4-C5-C6-O7 180°; C5-C6-O8-H15 180°; C5-C9-S10-H16 0°,26.8

## O=Cc1cc(C(=O)O[C@H]2CCSC2)co1

conformer,shape,ΔE (kJ/mol)
1,O1-C2-C3-C4 0°; C4-C5-C6-O7 1°; C5-C6-O8-C9 -179°; C6-O8-C9-C10 82°,0.0
2,O1-C2-C3-C4 0°; C4-C5-C6-O7 -179°; C5-C6-O8-C9 180°; C6-O8-C9-C10 165°,0.1
3,O1-C2-C3-C4 0°; C4-C5-C6-O7 -1°; C5-C6-O8-C9 179°; C6-O8-C9-C10 165°,0.3
4,O1-C2-C3-C4 0°; C4-C5-C6-O7 -179°; C5-C6-O8-C9 -180°; C6-O8-C9-C10 165°,4.3
5,O1-C2-C3-C4 0°; C4-C5-C6-O7 1°; C5-C6-O8-C9 180°; C6-O8-C9-C10 166°,4.7

## O=Cc1cc(CC[C@]23CC[C@H]2CCS3)c(O[C@H]2CS[C@@H](F)C2)cn1

conformer,shape,ΔE (kJ/mol)
1,O1-C2-C3-C4 -2°; C4-C5-C6-C7 -103°; C5-C6-C7-C8 57°; C6-C7-C8-C9 -85°; C5-C15-O16-C17 -170°,0.0
2,O1-C2-C3-C4 1°; C4-C5-C6-C7 -108°; C5-C6-C7-C8 175°; C6-C7-C8-C9 -78°; C5-C15-O16-C17 -176°,2.7
3,O1-C2-C3-C4 0°; C4-C5-C6-C7 100°; C5-C6-C7-C8 172°; C6-C7-C8-C9 -70°; C5-C15-O16-C17 -178°,4.9
4,O1-C2-C3-C4 0°; C4-C5-C6-C7 -106°; C5-C6-C7-C8 57°; C6-C7-C8-C9 -79°; C5-C15-O16-C17 -180°,5.6
5,O1-C2-C3-C4 0°; C4-C5-C6-C7 -103°; C5-C6-C7-C8 -168°; C6-C7-C8-C9 167°; C5-C15-O16-C17 -175°,12.2

## O=Cc1cc(CC[C@]23CC[C@H]2CCS3)c(O[C@@H]2CS[C@H](F)C2)cn1

conformer,shape,ΔE (kJ/mol)
1,O1-C2-C3-C4 0°; C4-C5-C6-C7 -107°; C5-C6-C7-C8 -167°; C6-C7-C8-C9 -74°; C5-C15-O16-C17 179°,0.0
2,O1-C2-C3-C4 1°; C4-C5-C6-C7 -101°; C5-C6-C7-C8 -175°; C6-C7-C8-C9 -69°; C5-C15-O16-C17 176°,10.8
3,O1-C2-C3-C4 0°; C4-C5-C6-C7 84°; C5-C6-C7-C8 -180°; C6-C7-C8-C9 49°; C5-C15-O16-C17 142°,11.9
4,O1-C2-C3-C4 1°; C4-C5-C6-C7 -101°; C5-C6-C7-C8 -169°; C6-C7-C8-C9 165°; C5-C15-O16-C17 178°,12.7
5,O1-C2-C3-C4 0°; C4-C5-C6-C7 11°; C5-C6-C7-C8 176°; C6-C7-C8-C9 -73°; C5-C15-O16-C17 171°,15.2

## O=Cc1cc(CC[C@]23CC[C@H]2CCS3)c(O[C@@H]2CS[C@@H](F)C2)cn1

conformer,shape,ΔE (kJ/mol)
1,O1-C2-C3-C4 0°; C4-C5-C6-C7 72°; C5-C6-C7-C8 63°; C6-C7-C8-C9 -76°; C5-C15-O16-C17 174°,0.0
2,O1-C2-C3-C4 -1°; C4-C5-C6-C7 -101°; C5-C6-C7-C8 -174°; C6-C7-C8-C9 -68°; C5-C15-O16-C17 175°,5.1
3,O1-C2-C3-C4 0°; C4-C5-C6-C7 -103°; C5-C6-C7-C8 -166°; C6-C7-C8-C9 165°; C5-C15-O16-C17 180°,7.7
4,O1-C2-C3-C4 -1°; C4-C5-C6-C7 -52°; C5-C6-C7-C8 -73°; C6-C7-C8-C9 -71°; C5-C15-O16-C17 -83°,10.6
5,O1-C2-C3-C4 2°; C4-C5-C6-C7 -114°; C5-C6-C7-C8 53°; C6-C7-C8-C9 149°; C5-C15-O16-C17 -173°,13.9

## O=Cc1cc(CC[C@]23CC[C@@H]2CCS3)c(O[C@H]2CS[C@H](F)C2)cn1

conformer,shape,ΔE (kJ/mol)
1,O1-C2-C3-C4 -1°; C4-C5-C6-C7 102°; C5-C6-C7-C8 171°; C6-C7-C8-C9 -79°; C5-C15-O16-C17 179°,0.0
2,O1-C2-C3-C4 1°; C4-C5-C6-C7 98°; C5-C6-C7-C8 -52°; C6-C7-C8-C9 -63°; C5-C15-O16-C17 167°,4.3
3,O1-C2-C3-C4 0°; C4-C5-C6-C7 -102°; C5-C6-C7-C8 -180°; C6-C7-C8-C9 -79°; C5-C15-O16-C17 87°,4.9
4,O1-C2-C3-C4 0°; C4-C5-C6-C7 -107°; C5-C6-C7-C8 173°; C6-C7-C8-C9 -81°; C5-C15-O16-C17 122°,5.1
5,O1-C2-C3-C4 1°; C4-C5-C6-C7 115°; C5-C6-C7-C8 -176°; C6-C7-C8-C9 -77°; C5-C15-O16-C17 -51°,14.7